A distorted molecule, calculated positions (Å) and forces (eV/Å, ±0.009). Atoms in the order of the SMILES, hydrogens last

**[O-][N+]#COc1ccccc1**

Energy above the relaxed shape: 6.137 eV

15
positions, forces
O 4.070 -0.572 0.446 15.420 -0.252 -6.455
N 3.078 -0.565 0.836 -16.285 0.029 7.699
C 2.126 -0.791 1.589 7.578 -1.728 -1.550
O 0.969 -0.419 1.749 -4.195 1.210 2.444
C 0.198 -0.136 0.724 -7.209 0.884 2.873
C 0.526 -0.032 -0.522 4.050 -0.962 -5.538
C -0.348 0.270 -1.642 -4.579 2.106 0.251
C -1.828 0.686 -1.400 12.066 -6.909 9.468
C -2.136 0.175 0.116 -4.959 6.568 -4.745
C -1.309 0.065 1.151 5.712 -0.803 -5.737
H 1.709 -0.358 -0.789 -3.531 1.129 0.450
H 0.002 0.346 -2.682 0.304 -0.088 0.781
H -2.531 0.934 -1.958 -5.823 2.061 -5.199
H -3.252 0.803 0.250 2.653 -2.779 0.520
H -1.655 -0.050 2.057 -1.203 -0.468 4.736